Computed effects of one substituent (isolated molecules, 298.15 K, machine-learned potential, ±0.02 eV)

Bond dissociation enthalpy:

substituent: molecule | product | bond dissociation enthalpy (eV)
tert-butyl: CC(C)c1ncccc1C(C)(C)C | CC(C)c1ncc[c]c1C(C)(C)C + [H] | 4.740
acetyl: CC(=O)c1cccnc1C(C)C | CC(=O)c1[c]ccnc1C(C)C + [H] | 4.787
aminomethyl: CC(C)c1ncccc1CN | CC(C)c1ncc[c]c1CN + [H] | 4.836
trifluoromethyl: CC(C)c1ncccc1C(F)(F)F | CC(C)c1ncc[c]c1C(F)(F)F + [H] | 4.906
isopropyl: CC(C)c1cccnc1C(C)C | CC(C)c1[c]ccnc1C(C)C + [H] | 4.792
ethynyl: C#Cc1cccnc1C(C)C | C#Cc1[c]ccnc1C(C)C + [H] | 4.902
bromo: CC(C)c1ncccc1Br | CC(C)c1ncc[c]c1Br + [H] | 4.901
H: 2-isopropylpyridine (CC(C)c1ccccn1) | CC(C)c1c[c]ccn1 + [H] | 4.844

substituent: molecule | product | bond dissociation enthalpy (eV)
dimethoxyphosphoryloxy: COP(=O)(OC)OCC(=O)NC[N+](=O)[O-] | COP(=O)(OC)OCC(=O)N[CH][N+](=O)[O-] + [H] | 3.864
cyano: N#CCC(=O)NC[N+](=O)[O-] | N#CCC(=O)N[CH][N+](=O)[O-] + [H] | 3.913
tert-butyl: CC(C)(C)CC(=O)NC[N+](=O)[O-] | CC(C)(C)CC(=O)N[CH][N+](=O)[O-] + [H] | 3.819
acetyl: CC(=O)CC(=O)NC[N+](=O)[O-] | CC(=O)CC(=O)N[CH][N+](=O)[O-] + [H] | 3.874
vinyl: C=CCC(=O)NC[N+](=O)[O-] | C=CCC(=O)N[CH][N+](=O)[O-] + [H] | 3.819
ethyl: CCCC(=O)NC[N+](=O)[O-] | CCCC(=O)N[CH][N+](=O)[O-] + [H] | 3.816
methylsulfonyl: CS(=O)(=O)CC(=O)NC[N+](=O)[O-] | CS(=O)(=O)CC(=O)N[CH][N+](=O)[O-] + [H] | 4.055
acetoxy: CC(=O)OCC(=O)NC[N+](=O)[O-] | CC(=O)OCC(=O)N[CH][N+](=O)[O-] + [H] | 3.839

Deprotonation enthalpy:

substituent: molecule | product | deprotonation enthalpy (eV)
nitro: CCCS(=O)(=O)NC[N+](=O)[O-] | CCCS(=O)(=O)N[CH-][N+](=O)[O-] | 14.614
methoxycarbonyl: CCCS(=O)(=O)NCC(=O)OC | CCCS(=O)(=O)N[CH-]C(=O)OC | 15.177
cyano: CCCS(=O)(=O)NCC#N | CCCS(=O)(=O)N[CH-]C#N | 15.226
acetyl: CCCS(=O)(=O)NCC(C)=O | CCCS(=O)(=O)N[CH-]C(C)=O | 14.887
formyl: CCCS(=O)(=O)NCC=O | CCCS(=O)(=O)N[CH-]C=O | 14.747
carbamoyl: CCCS(=O)(=O)NCC(N)=O | CCCS(=O)(=O)N[CH-]C(N)=O | 15.527
methylsulfonyl: CCCS(=O)(=O)NCS(C)(=O)=O | CCCS(=O)(=O)N[CH-]S(C)(=O)=O | 15.213
carboxy: CCCS(=O)(=O)NCC(=O)O | CCCS(=O)(=O)N[CH-]C(=O)O | 15.033